Computed forces (hartree/bohr, ±0.00018) and positions (bohr), a distorted molecule. Atoms in the order of the SMILES, hydrogens last

# O/C=C\Oc1ccccc1

Energy above the relaxed shape: 0.2247 hartree

18
forces, positions
O 0.0117 0.1030 -0.0036 -0.319 2.638 6.604
C 0.0395 -0.0738 -0.0946 -0.408 0.253 6.303
C 0.0005 -0.0022 0.0088 0.499 -0.848 4.101
O -0.0578 -0.0627 0.0538 1.630 0.831 2.036
C 0.1472 0.1139 -0.0898 0.512 -0.027 -0.131
C -0.0857 -0.0626 0.2350 2.346 1.235 -2.483
C 0.0716 0.0334 -0.2292 1.634 0.784 -4.606
C -0.1942 -0.1284 -0.0291 -0.438 -0.297 -5.317
C 0.2650 0.1436 -0.0191 -2.248 -1.574 -3.390
C -0.0892 -0.0589 0.0709 -1.576 -1.021 -0.926
H -0.0199 -0.0368 0.0362 0.427 3.614 5.094
H -0.0090 0.0000 0.0159 -1.039 -0.983 7.746
H 0.0067 0.0443 0.0084 0.367 -2.977 3.629
H 0.1018 0.0529 0.0387 3.829 1.981 -1.771
H -0.0286 -0.0077 0.0396 2.967 1.390 -6.354
H 0.0232 0.0133 0.0432 -1.113 -0.669 -7.400
H -0.1974 -0.0777 -0.0546 -3.811 -2.125 -3.739
H 0.0147 0.0064 -0.0303 -2.887 -1.639 0.716